# Tautomers (calculated, gas phase, 298.15 K, machine-learned potential, ±3 kJ/mol)

tautomer A	tautomer B	ΔH (A to B) (kJ/mol)	ΔG (A to B) (kJ/mol)	B at equilibrium (%)
NCN=C(O)c1cccc(C2CC2)c1	NCNC(=O)c1cccc(C2CC2)c1	-49.6	-51.3	>99